Conformers (computed, gas phase, atoms numbered as in the SMILES, hydrogens last, machine-learned potential, ±0.004 eV)

CSCCCN:

conformer,shape,relative energy (eV)
1,C1-S2-C3-C4 -61°; S2-C3-C4-C5 -52°; C3-C4-C5-N6 -54°; C4-C5-N6-H16 -165°,0.000
2,C1-S2-C3-C4 -72°; S2-C3-C4-C5 -68°; C3-C4-C5-N6 -64°; C4-C5-N6-H16 -73°,0.003
3,C1-S2-C3-C4 -178°; S2-C3-C4-C5 -56°; C3-C4-C5-N6 -54°; C4-C5-N6-H16 -166°,0.008
4,C1-S2-C3-C4 68°; S2-C3-C4-C5 175°; C3-C4-C5-N6 -64°; C4-C5-N6-H16 -68°,0.018
5,C1-S2-C3-C4 64°; S2-C3-C4-C5 61°; C3-C4-C5-N6 178°; C4-C5-N6-H16 -68°,0.025

C[Si](C)(C)[C@H](CN)CC(=O)O:

conformer,shape,relative energy (eV)
1,C1-Si2-C5-C6 -173°; Si2-C5-C6-N7 172°; C5-C6-N7-H24 161°; Si2-C5-C8-C9 -138°; C5-C8-C9-O10 120°; hydrogen bond O11-H···N7 1.77 Å,0.000
2,C1-Si2-C5-C6 -172°; Si2-C5-C6-N7 -174°; C5-C6-N7-H24 180°; Si2-C5-C8-C9 -155°; C5-C8-C9-O10 28°,0.000
3,C1-Si2-C5-C6 63°; Si2-C5-C6-N7 -72°; C5-C6-N7-H24 76°; Si2-C5-C8-C9 46°; C5-C8-C9-O10 -117°; hydrogen bond O11-H···N7 1.76 Å,0.003
4,C1-Si2-C5-C6 164°; Si2-C5-C6-N7 -84°; C5-C6-N7-H24 65°; Si2-C5-C8-C9 57°; C5-C8-C9-O10 -35°,0.041
5,C1-Si2-C5-C6 174°; Si2-C5-C6-N7 178°; C5-C6-N7-H24 84°; Si2-C5-C8-C9 72°; C5-C8-C9-O10 75°,0.053